**Isomers of C10H9F4NO, computed (isolated molecules, 298.15 K, machine-learned potential, ±0.7 kcal/mol)**

isomer: relative enthalpy (kcal/mol)
NC(=O)[C@@H](F)Cc1ccc(C(F)(F)F)cc1: 0.0
NC(=O)C[C@@H](F)c1ccc(C(F)(F)F)cc1: 1.3
O=C(Cc1ccc(F)cc1)NCC(F)(F)F: 5.7
C/N=C(\Cc1ccc(F)cc1)OC(F)(F)F: 29.2